# Reaction enthalpies from bond strengths, computed (gas phase, 298.15 K, bond dissociation enthalpies in kJ/mol, from a machine-learned potential, ±2 kJ/mol)

CSCC#CCOC(C)=O + O → CC(=O)OCC#CO + CSC: ΔH 85 kJ/mol
  broken: C-C in CSCC#CCOC(C)=O 493, O-H in O 496
  formed: C-O in CC(=O)OCC#CO 513, C-H in CSC 391

CSCC#CC[N+](=O)[O-] + Cl → O=[N+]([O-])CC#CCSCCl + [H][H]: ΔH 68 kJ/mol
  broken: C-H in CSCC#CC[N+](=O)[O-] 401, Cl-H in Cl 431
  formed: C-Cl in O=[N+]([O-])CC#CCSCCl 329, H-H in [H][H] 435

ClCC#CCc1ccccc1 + OO → OCc1ccccc1 + OC#CCCl: ΔH -172 kJ/mol
  broken: C-C in ClCC#CCc1ccccc1 471, O-O in OO 210
  formed: C-O in OCc1ccccc1 340, C-O in OC#CCCl 513

FC(F)(F)CC#CCBr + S → FC(F)(F)CC#CCS + Br: ΔH -6 kJ/mol
  broken: C-Br in FC(F)(F)CC#CCBr 238, S-H in S 380
  formed: C-S in FC(F)(F)CC#CCS 259, Br-H in Br 365